A molecule relaxed and distorted: calculated positions (Å); atoms in the order of the SMILES, hydrogens last

CCCOC(=O)Cc1ccc([N+](=O)[O-])cc1

Relaxed:
atom x y z
C1 -1.685 -1.907 0.873
C2 -1.303 -1.402 2.257
C3 -1.877 -0.035 2.565
O4 -1.449 0.940 1.591
C5 -0.220 1.441 1.772
O6 0.489 1.197 2.714
C7 0.181 2.304 0.597
C8 0.664 1.409 -0.515
C9 1.952 0.874 -0.468
C10 2.396 0.006 -1.455
C11 1.530 -0.319 -2.487
N12 1.991 -1.236 -3.536
O13 1.210 -1.505 -4.437
O14 3.127 -1.677 -3.445
C15 0.244 0.192 -2.563
C16 -0.183 1.058 -1.566
H17 -1.277 -2.900 0.693
H18 -2.769 -1.964 0.764
H19 -1.307 -1.244 0.096
H20 -0.219 -1.361 2.365
H21 -1.669 -2.088 3.024
H22 -1.584 0.305 3.554
H23 -2.962 -0.036 2.480
H24 0.976 2.967 0.929
H25 -0.673 2.890 0.267
H26 2.607 1.134 0.352
H27 3.388 -0.416 -1.436
H28 -0.396 -0.090 -3.385
H29 -1.186 1.460 -1.601

1.301 eV higher:
atom x y z
C1 -1.665 -1.875 0.857
C2 -1.375 -1.430 2.216
C3 -1.844 -0.039 2.559
O4 -1.449 0.917 1.580
C5 -0.249 1.467 1.792
O6 0.497 1.220 2.668
C7 0.162 2.270 0.663
C8 0.640 1.361 -0.544
C9 1.931 0.921 -0.439
C10 2.425 0.070 -1.513
C11 1.546 -0.293 -2.587
N12 2.002 -1.178 -3.545
O13 1.202 -1.520 -4.465
O14 3.149 -1.638 -3.518
C15 0.237 0.213 -2.618
C16 -0.215 1.056 -1.580
H17 -1.285 -2.902 0.696
H18 -2.777 -1.973 0.754
H19 -1.279 -1.233 0.096
H20 -0.249 -1.391 2.323
H21 -1.714 -2.156 3.069
H22 -1.581 0.315 3.584
H23 -2.921 -0.082 2.486
H24 0.900 2.939 0.943
H25 -0.681 2.928 0.275
H26 2.616 1.099 0.392
H27 3.448 -0.398 -1.495
H28 -0.419 -0.050 -3.360
H29 -1.157 1.437 -1.555